## Conformers (computed, gas phase, atoms numbered as in the SMILES, hydrogens last, from a machine-learned potential, ±0.4 kJ/mol)

### O[C@@H](Br)[C@H](O)Cc1ccccc1

conformer	shape	ΔE (kJ/mol)
1	H13-O1-C2-Br3 -81°; O1-C2-C4-O5 -54°; C2-C4-O5-H16 -68°; C2-C4-C6-C7 -57°; C4-C6-C7-C8 105°; hydrogen bond O1-H···O5 2.23 Å	0.0
2	H13-O1-C2-Br3 -81°; O1-C2-C4-O5 -54°; C2-C4-O5-H16 -68°; C2-C4-C6-C7 -168°; C4-C6-C7-C8 -94°; hydrogen bond O1-H···O5 2.23 Å	7.2
3	H13-O1-C2-Br3 -67°; O1-C2-C4-O5 58°; C2-C4-O5-H16 -50°; C2-C4-C6-C7 59°; C4-C6-C7-C8 -101°	9.4
4	H13-O1-C2-Br3 68°; O1-C2-C4-O5 -180°; C2-C4-O5-H16 57°; C2-C4-C6-C7 53°; C4-C6-C7-C8 -104°	10.2
5	H13-O1-C2-Br3 -77°; O1-C2-C4-O5 -54°; C2-C4-O5-H16 168°; C2-C4-C6-C7 -59°; C4-C6-C7-C8 -73°; hydrogen bond O1-H···O5 2.19 Å	12.6

### N[C@H]1[C@H]2[C@H](c3ccc([N+](=O)[O-])cc3)[C@@H]12

conformer	shape	ΔE (kJ/mol)
1	H15-N1-C2-C3 -156°; C3-C4-C5-C6 -35°; C7-C8-N9-O10 179°	0.0
2	H15-N1-C2-C3 -23°; C3-C4-C5-C6 -35°; C7-C8-N9-O10 177°	7.1
3	H15-N1-C2-C3 -155°; C3-C4-C5-C6 74°; C7-C8-N9-O10 -2°	8.8
4	H15-N1-C2-C3 -156°; C3-C4-C5-C6 -125°; C7-C8-N9-O10 -180°	9.1

### CC(=O)Cc1cccc(B(O)O)c1

conformer	shape	ΔE (kJ/mol)
1	C1-C2-C4-C5 -80°; C2-C4-C5-C6 116°; C8-C9-B10-O11 7°; C9-B10-O11-H22 -180°; C9-B10-O12-H23 2°	0.0
2	C1-C2-C4-C5 -75°; C2-C4-C5-C6 -65°; C8-C9-B10-O11 5°; C9-B10-O11-H22 -179°; C9-B10-O12-H23 1°	2.3
3	C1-C2-C4-C5 -58°; C2-C4-C5-C6 -72°; C8-C9-B10-O11 -179°; C9-B10-O11-H22 -180°; C9-B10-O12-H23 -180°	9.5
4	C1-C2-C4-C5 1°; C2-C4-C5-C6 -89°; C8-C9-B10-O11 -27°; C9-B10-O11-H22 -5°; C9-B10-O12-H23 -5°	18.1

### CC(=O)c1cc(Cc2ccccc2)ccn1

conformer	shape	ΔE (kJ/mol)
1	C1-C2-C4-C5 179°; C5-C6-C7-C8 164°; C6-C7-C8-C9 -79°	0.0
2	C1-C2-C4-C5 -179°; C5-C6-C7-C8 -124°; C6-C7-C8-C9 -115°	0.0
3	C1-C2-C4-C5 -179°; C5-C6-C7-C8 71°; C6-C7-C8-C9 -106°	1.2
4	C1-C2-C4-C5 -179°; C5-C6-C7-C8 -91°; C6-C7-C8-C9 -91°	1.3
5	C1-C2-C4-C5 -179°; C5-C6-C7-C8 -78°; C6-C7-C8-C9 -81°	1.4

### COc1ccc(-c2cc(F)[nH]n2)cc1

conformer	shape	ΔE (kJ/mol)
1	C1-O2-C3-C4 0°; C5-C6-C7-C8 0°	0.0
2	C1-O2-C3-C4 179°; C5-C6-C7-C8 1°	0.1

### COC(=O)[C@H]1CCC1=O

conformer	shape	ΔE (kJ/mol)
1	C1-O2-C3-O4 -2°; O2-C3-C5-C6 166°	0.0
2	C1-O2-C3-O4 2°; O2-C3-C5-C6 -37°	4.9
3	C1-O2-C3-O4 0°; O2-C3-C5-C6 -45°	5.3
4	C1-O2-C3-O4 -179°; O2-C3-C5-C6 178°	24.4